Electron affinities of radicals, computed (gas phase, 298.15 K, machine-learned potential, ±2 kJ/mol)

{"radical": "CN(C)C1OCCC1[NH]", "anion": "CN(C)C1OCCC1[NH-]", "electron_affinity_kj_per_mol": 107}
{"radical": "C#CCCNC([CH2])=O", "anion": "C#CCCNC([CH2-])=O", "electron_affinity_kj_per_mol": 160}
{"radical": "COC(=O)C(C)O[O]", "anion": "COC(=O)C(C)O[O-]", "electron_affinity_kj_per_mol": 167}
{"radical": "CON1CC(C)[CH]C1=O", "anion": "CON1CC(C)[CH-]C1=O", "electron_affinity_kj_per_mol": 178}
{"radical": "[S]CSc1ncccn1", "anion": "[S-]CSc1ncccn1", "electron_affinity_kj_per_mol": 234}
{"radical": "C#CCC[N]C(C)=O", "anion": "C#CCC[N-]C(C)=O", "electron_affinity_kj_per_mol": 276}
{"radical": "N#CCC(=O)C=CC[S]", "anion": "N#CCC(=O)C=CC[S-]", "electron_affinity_kj_per_mol": 279}
{"radical": "[C]#CCC#CCC", "anion": "[C-]#CCC#CCC", "electron_affinity_kj_per_mol": 287}
{"radical": "N#C[CH]C(=O)C=CCS", "anion": "N#C[CH-]C(=O)C=CCS", "electron_affinity_kj_per_mol": 299}
{"radical": "[C]#CCCNC(C)=O", "anion": "[C-]#CCCNC(C)=O", "electron_affinity_kj_per_mol": 326}